## Conformers of CC(C)N1CCCC[C@H]1C#N, computed (gas phase, atoms numbered as in the SMILES, hydrogens last, ±0.4 kJ/mol)

| conformer | shape | energy above the lowest (kJ/mol) |
| --- | --- | --- |
| 1 | C1-C2-N4-C5 68°; C2 on N4 equatorial; C10 on C9 axial | 0.0 |
| 2 | C1-C2-N4-C5 -68°; C2 on N4 equatorial; C10 on C9 equatorial | 7.0 |
| 3 | C1-C2-N4-C5 -179° | 23.6 |